# Computed bonds broken and formed (gas phase, 298.15 K, bond dissociation enthalpies in kJ/mol, from a machine-learned potential, ±2 kJ/mol)

C#CC(CCCO)CN(C)C + hydrogen, [H][H] → C#CCCCCO + trimethylamine, CN(C)C; broken C-C in C#CC(CCCO)CN(C)C 284.2, H-H in hydrogen, [H][H] 435.4; formed C-H in C#CCCCCO 369.9, C-H in trimethylamine, CN(C)C 386.8; ΔH 719.6 - 756.7 = -37.1 kJ/mol